## Proton affinities of C#CCS(=O)(=O)NCc1ccccc1 (computed, isolated molecules, 298.15 K, from a machine-learned potential, ±0.6 kcal/mol)

ion formed: atom; proton affinity (kcal/mol)
- C#CCS(=O)(=[OH+])NCc1ccccc1: O; 197.5